Computed positions (Å), displacements from the relaxed shape (Å), forces (kJ/mol/Å, ±0.9) and work on the way back, half of force times distance (kJ/mol), a distorted molecule. Atoms in the order of the SMILES, hydrogens last

Cc1ccc([C@@H]2C(=O)NC(=O)[C@@H]2[C@H]2CO2)cc1

{"atoms": ["C", "C", "C", "C", "C", "C", "C", "O", "N", "C", "O", "C", "C", "C", "O", "C", "C", "H", "H", "H", "H", "H", "H", "H", "H", "H", "H", "H", "H", "H"],
 "positions": [[-2.407, 0.342, -3.643], [-1.846, 0.233, -2.231], [-1.928, -0.907, -1.511], [-1.387, -0.839, -0.401], [-0.779, 0.164, 0.418], [-0.213, 0.124, 1.719], [-0.134, 1.424, 2.45], [-0.919, 2.054, 2.958], [1.244, 1.691, 2.528], [1.99, 0.855, 1.967], [3.368, 1.014, 1.881], [1.283, -0.406, 1.701], [1.705, -1.268, 0.471], [2.851, -1.975, 0.517], [1.42, -2.538, 0.373], [-0.767, 1.478, -0.253], [-1.074, 1.407, -1.537], [-3.369, 0.659, -3.581], [-1.958, 1.024, -4.199], [-2.398, -0.567, -4.216], [-2.22, -1.84, -2.024], [-1.358, -1.818, 0.173], [-0.714, -0.641, 2.3], [1.448, 2.682, 2.844], [1.413, -1.033, 2.395], [1.678, -0.696, -0.319], [3.692, -2.272, -0.356], [3.33, -2.295, 1.65], [-0.369, 2.183, -0.024], [-1.33, 2.393, -2.171]],
 "displacements": [[-0.024, -0.013, 0.02], [-0.036, -0.047, 0.047], [-0.095, 0.007, 0.044], [-0.053, 0.138, -0.139], [0.015, 0.011, 0.07], [-0.022, 0.1, -0.011], [0.013, 0.053, 0.009], [0.154, 0.037, 0.102], [0.063, -0.074, 0.028], [-0.092, 0.029, -0.065], [0.098, 0.023, -0.048], [-0.005, 0.032, -0.028], [-0.075, -0.129, -0.028], [0.015, 0.164, -0.079], [-0.047, -0.007, -0.06], [-0.001, 0.13, 0.114], [0.193, 0.0, 0.126], [0.063, 0.002, 0.051], [-0.11, -0.059, 0.072], [-0.065, 0.044, -0.055], [0.023, -0.036, -0.012], [-0.015, 0.101, -0.099], [0.096, 0.01, -0.019], [-0.018, 0.022, -0.021], [-0.042, 0.073, -0.182], [0.026, -0.086, 0.12], [0.224, 0.054, -0.093], [0.064, 0.065, 0.087], [-0.007, -0.064, -0.104], [-0.091, 0.048, 0.03]],
 "forces": [[82.9, -258.5, 267.0], [189.5, 369.3, -50.5], [-295.7, -43.7, -861.1], [490.8, -297.8, 1321.8], [-217.4, 342.7, -485.0], [90.0, -342.3, 131.9], [454.3, -415.3, -215.7], [-514.1, 400.9, 274.7], [-320.0, 609.9, 230.4], [1160.0, -243.7, -167.7], [-666.8, -72.7, 2.7], [-198.0, 322.4, -589.0], [-153.5, 579.9, 328.8], [645.9, -580.0, 229.0], [52.8, -316.1, 0.2], [-621.4, -1655.3, -327.3], [-548.5, 40.8, -664.0], [-304.2, 73.7, 25.6], [234.3, 303.9, -222.4], [10.8, -65.9, 16.0], [-22.2, 50.8, 73.6], [-1.4, 82.0, -48.7], [-56.0, 20.9, 49.1], [44.1, -191.8, -51.2], [94.1, -421.6, 590.9], [-103.8, 269.7, -454.5], [-284.2, 116.4, 209.6], [-143.9, 96.3, -325.6], [766.4, 1416.7, 573.1], [135.0, -191.8, 138.6]],
 "work": [[-3.4], [13.3], [5.1], [125.4], [16.7], [18.8], [9.0], [18.2], [29.4], [51.4], [33.6], [-13.9], [36.3], [51.8], [0.1], [125.9], [94.8], [8.9], [29.9], [2.2], [1.6], [-6.6], [3.0], [2.0], [71.1], [40.2], [38.4], [15.6], [77.8], [8.7]]}

Sum of the work: 905.5 kJ/mol. Energy above the relaxed shape: 886.6 kJ/mol